# Calculated reaction enthalpies from bond strengths (gas phase, 298.15 K, bond dissociation enthalpies in kcal/mol, from a machine-learned potential, ±0.5 kcal/mol)

CC(O)CC(C)(C)C + ClCl → CC(C)(C)CCl + CC(O)Cl; broken C-C in CC(O)CC(C)(C)C 84.5, Cl-Cl in ClCl 57.8; formed C-Cl in CC(C)(C)CCl 86.1, C-Cl in CC(O)Cl 84.4; ΔH 142.3 - 170.5 = -28.2 kcal/mol